Computed electron affinities of radicals (isolated molecules, 298.15 K, from a machine-learned potential, ±2 kJ/mol):

radical: anion; electron affinity (kJ/mol)
CSc1ccc(C([O])=O)cn1: CSc1ccc(C(=O)[O-])cn1; 371